Calculated bond lengths and angles (gas phase, atoms numbered as in the SMILES, hydrogens last):

**ClC/C=C/Cc1cccs1**

bond: length (Å)
Cl1-C2: 1.798
C2-C3: 1.486
C3=C4: 1.332
C4-C5: 1.499
C5-C6: 1.500
C6:C7: 1.367
C7:C8: 1.423
C8:C9: 1.364
C9:S10: 1.713
S10:C6: 1.722

angle: value (degrees)
Cl1-C2-C3: 110.7
C2-C3-C4: 122.8
C3-C4-C5: 124.1
C4-C5-C6: 112.7
C5-C6-C7: 128.2
C5-C6-S10: 121.1
C7-C6-S10: 110.7
C6-C7-C8: 113.1
C7-C8-C9: 112.3
C8-C9-S10: 111.6
C9-S10-C6: 92.3

**COC(=O)c1cncc(C(C)(C)CC(=O)Nc2cncnn2)n1**

bond: length (Å)
C1-O2: 1.437
O2-C3: 1.330
C3=O4: 1.205
C3-C5: 1.496
C5:C6: 1.386
C6:N7: 1.337
N7:C8: 1.328
C8:C9: 1.404
C9-C10: 1.519
C10-C11: 1.535
C10-C12: 1.532
C10-C13: 1.543
C13-C14: 1.517
C14=O15: 1.218
C14-N16: 1.372
N16-C17: 1.386
C17:C18: 1.410
C18:N19: 1.319
N19:C20: 1.340
C20:N21: 1.324
N21:N22: 1.331
C9:N23: 1.328
N23:C5: 1.336
N22:C17: 1.330

angle: value (degrees)
C1-O2-C3: 114.5
O2-C3-O4: 125.1
O2-C3-C5: 111.9
O4-C3-C5: 123.0
C3-C5-C6: 119.8
C3-C5-N23: 118.2
C6-C5-N23: 122.0
C5-C6-N7: 121.1
C6-N7-C8: 116.5
N7-C8-C9: 123.0
C8-C9-C10: 121.5
C8-C9-N23: 119.6
C10-C9-N23: 118.9
C9-C10-C11: 108.1

**CC(=O)[C@H]1CC[C@H]1S(=O)(=O)c1ncn[nH]1**

bond: length (Å)
C1-C2: 1.500
C2=O3: 1.213
C2-C4: 1.515
C4-C5: 1.540
C5-C6: 1.546
C6-C7: 1.547
C7-S8: 1.778
S8=O9: 1.436
S8=O10: 1.425
S8-C11: 1.763
C11:N12: 1.321
N12:C13: 1.356
C13:N14: 1.327
N14:N15: 1.339
C7-C4: 1.560
N15:C11: 1.342

angle: value (degrees)
C1-C2-O3: 122.6
C1-C2-C4: 116.5
O3-C2-C4: 120.9
C2-C4-C5: 120.3
C2-C4-C7: 119.8
C5-C4-C7: 88.7
C4-C5-C6: 89.2
C5-C6-C7: 88.9
C6-C7-S8: 114.7
C6-C7-C4: 88.4
S8-C7-C4: 117.6
C7-S8-O9: 108.2
C7-S8-O10: 107.1
C7-S8-C11: 105.9

**NC(=O)C[C@H](O)[C@H](O)F**

bond: length (Å)
N1-C2: 1.351
C2=O3: 1.224
C2-C4: 1.514
C4-C5: 1.527
C5-O6: 1.410
C5-C7: 1.528
C7-O8: 1.361
C7-F9: 1.400

angle: value (degrees)
N1-C2-O3: 121.9
N1-C2-C4: 116.6
O3-C2-C4: 121.4
C2-C4-C5: 112.9
C4-C5-O6: 112.9
C4-C5-C7: 112.4
O6-C5-C7: 109.5
C5-C7-O8: 111.2
C5-C7-F9: 108.4
O8-C7-F9: 110.1